Bond dissociation enthalpies (calculated, gas phase, 298.15 K, from a machine-learned potential, ±0.5 kcal/mol)

**C#CN(C(=O)c1nnccc1N(C)C)[Si](C)(C)C**

| bond | radicals formed | bond dissociation enthalpy (kcal/mol) |
| --- | --- | --- |
| C-N | C#CN(C(=O)c1nnccc1[N]C)[Si](C)(C)C + [CH3] | 74.2 |
| C-N | C#C[N][Si](C)(C)C + CN(C)c1ccnnc1[C]=O | 79.4 |
| C-H | C#CN(C(=O)c1nnccc1N([CH2])C)[Si](C)(C)C + [H] | 90.8 |
| C-C | C#CN([C]=O)[Si](C)(C)C + CN(C)c1[c]nncc1 | 90.8 |
| C-Si | C#CN(C(=O)c1nnccc1N(C)C)[Si](C)C + [CH3] | 94.7 |
| C-N | C#CN(C(=O)c1[c]ccnn1)[Si](C)(C)C + C[N]C | 97.1 |
| C-H | C#CN(C(=O)c1nnccc1N(C)C)[Si]([CH2])(C)C + [H] | 101.6 |
| N-Si | C#C[N]C(=O)c1nnccc1N(C)C + C[Si](C)C | 102.8 |
| C-H | C#CN(C(=O)c1nn[c]cc1N(C)C)[Si](C)(C)C + [H] | 108.9 |
| C-H | C#CN(C(=O)c1nnc[c]c1N(C)C)[Si](C)(C)C + [H] | 111.0 |
| C-N | [C]#C + CN(C)c1ccnnc1C(=O)[N][Si](C)(C)C | 121.7 |
| C-H | [C]#CN(C(=O)c1nnccc1N(C)C)[Si](C)(C)C + [H] | 122.1 |

**CC#CC1CCN1**

| bond | radicals formed | bond dissociation enthalpy (kcal/mol) |
| --- | --- | --- |
| C-H | CC#C[C]1CCN1 + [H] | 83.1 |
| C-H | [CH2]C#CC1CCN1 + [H] | 90.6 |
| C-H | CC#CC1C[CH]N1 + [H] | 94.4 |
| N-H | CC#CC1CC[N]1 + [H] | 95.2 |
| C-H | CC#CC1[CH]CN1 + [H] | 102.5 |
| C-C | [C]#CC + [CH]1CCN1 | 120.2 |
| C-C | [CH3] + [C]#CC1CCN1 | 124.6 |

**CP(C)C1CNC1=O**

| bond | radicals formed | bond dissociation enthalpy (kcal/mol) |
| --- | --- | --- |
| C-P | [CH3] + C[P]C1CNC1=O | 74.5 |
| C-P | C[P]C + O=C1[CH]CN1 | 75.6 |
| C-H | CP(C)[C]1CNC1=O + [H] | 94.7 |
| C-H | CP(C)C1[CH]NC1=O + [H] | 97.8 |
| C-H | [CH2]P(C)C1CNC1=O + [H] | 98.4 |
| N-H | CP(C)C1C[N]C1=O + [H] | 105.8 |

**NCc1ccc2nc(O)[nH]c2c1**

| bond | radicals formed | bond dissociation enthalpy (kcal/mol) |
| --- | --- | --- |
| C-N | [NH2] + [CH2]c1ccc2nc(O)[nH]c2c1 | 73.0 |
| O-H | NCc1ccc2nc([O])[nH]c2c1 + [H] | 80.1 |
| C-H | N[CH]c1ccc2nc(O)[nH]c2c1 + [H] | 80.9 |
| N-H | NCc1ccc2c(c1)[N]C(O)=N2 + [H] | 93.0 |
| C-C | [CH2]N + Oc1nc2cc[c]cc2[nH]1 | 95.8 |
| N-H | [NH]Cc1ccc2nc(O)[nH]c2c1 + [H] | 99.8 |
| C-H | NCc1[c]cc2nc(O)[nH]c2c1 + [H] | 112.9 |
| C-H | NCc1[c]c2[nH]c(O)nc2cc1 + [H] | 113.7 |
| C-H | NCc1c[c]c2nc(O)[nH]c2c1 + [H] | 114.4 |
| C-O | NCc1ccc2n[c][nH]c2c1 + [OH] | 120.5 |

**CS(=O)(=O)c1c[nH]c2cc(CN)ccc12**

| bond | radicals formed | bond dissociation enthalpy (kcal/mol) |
| --- | --- | --- |
| C-S | [CH3] + NCc1ccc2c([S](=O)=O)c[nH]c2c1 | 72.2 |
| C-N | [CH2]c1ccc2c(S(C)(=O)=O)c[nH]c2c1 + [NH2] | 73.2 |
| C-H | CS(=O)(=O)c1c[nH]c2cc([CH]N)ccc12 + [H] | 80.2 |
| C-S | C[S](=O)=O + NCc1ccc2[c]c[nH]c2c1 | 92.5 |
| N-H | CS(=O)(=O)C1=C[N]c2cc(CN)ccc21 + [H] | 95.8 |
| C-C | CS(=O)(=O)c1c[nH]c2c[c]ccc12 + [CH2]N | 96.1 |
| N-H | CS(=O)(=O)c1c[nH]c2cc(C[NH])ccc12 + [H] | 99.7 |
| C-H | [CH2]S(=O)(=O)c1c[nH]c2cc(CN)ccc12 + [H] | 103.9 |
| C-H | CS(=O)(=O)c1c[nH]c2cc(CN)[c]cc12 + [H] | 113.0 |
| C-H | CS(=O)(=O)c1c[nH]c2[c]c(CN)ccc12 + [H] | 114.1 |
| C-H | CS(=O)(=O)c1c[nH]c2cc(CN)c[c]c12 + [H] | 114.3 |
| C-H | CS(=O)(=O)c1[c][nH]c2cc(CN)ccc12 + [H] | 121.3 |

**[C-]#[N+]COc1ccccc1**

| bond | radicals formed | bond dissociation enthalpy (kcal/mol) |
| --- | --- | --- |
| C-O | [C-]#[N+][CH2] + [O]c1ccccc1 | 59.6 |
| C-H | [C-]#[N+][CH]Oc1ccccc1 + [H] | 92.1 |
| C-O | [C-]#[N+]C[O] + [c]1ccccc1 | 101.4 |
| C-H | [C-]#[N+]COc1[c]cccc1 + [H] | 112.8 |
| C-H | [C-]#[N+]COc1c[c]ccc1 + [H] | 112.9 |
| C-H | [C-]#[N+]COc1cc[c]cc1 + [H] | 113.8 |